Computed bonds broken and formed (gas phase, 298.15 K, bond dissociation enthalpies in kcal/mol, ±0.5 kcal/mol)

CC#CC1COCO1 + hydrogen ([H][H]) → methane (C) + C#CC1COCO1; broken C-C in CC#CC1COCO1 125.8, H-H in hydrogen ([H][H]) 104.1; formed C-H in methane (C) 104.7, C-H in C#CC1COCO1 133.0; ΔH 229.9 - 237.7 = -7.8 kcal/mol